## Reaction enthalpies from bond strengths, calculated (isolated molecules, 298.15 K, bond dissociation enthalpies in kJ/mol, ±2 kJ/mol)

[N-]=[N+]=NCC1CC1 + chloromethane, CCl -> methane, C + [N-]=[N+]=NC(Cl)C1CC1; broken H-C in [N-]=[N+]=NCC1CC1 374, C-Cl in chloromethane, CCl 350; formed H-C in methane, C 438, C-Cl in [N-]=[N+]=NC(Cl)C1CC1 312; ΔH 724 - 750 = -26 kJ/mol

[N-]=[N+]=NCCC(=O)O + water, O -> [N-]=[N+]=NCC(O)C(=O)O + hydrogen, [H][H]; broken C-H in [N-]=[N+]=NCCC(=O)O 400, O-H in water, O 496; formed C-O in [N-]=[N+]=NCC(O)C(=O)O 384, H-H in hydrogen, [H][H] 435; ΔH 896 - 819 = 77 kJ/mol